# Computed conformers of O=C(OC(F)(F)F)[C@H]1C[C@H]2CC[C@@H](C(=O)NC3COC3)[C@H]2C1 (isolated molecules, atoms numbered as in the SMILES, hydrogens last, ±0.1 kcal/mol)

conformer: shape | energy above the lowest (kcal/mol)
- 1: O1-C2-O3-C4 -1°; C2-O3-C4-F5 -180°; O1-C2-C8-C9 -13°; C12-C13-C14-O15 31°; C13-C14-N16-C17 -178° | 0.00
- 2: O1-C2-O3-C4 -1°; C2-O3-C4-F5 -179°; O1-C2-C8-C9 -14°; C12-C13-C14-O15 31°; C13-C14-N16-C17 -174° | 0.24
- 3: O1-C2-O3-C4 -2°; C2-O3-C4-F5 -61°; O1-C2-C8-C9 -17°; C12-C13-C14-O15 29°; C13-C14-N16-C17 -174° | 0.24
- 4: O1-C2-O3-C4 2°; C2-O3-C4-F5 -62°; O1-C2-C8-C9 -103°; C12-C13-C14-O15 21°; C13-C14-N16-C17 -174° | 0.50
- 5: O1-C2-O3-C4 -2°; C2-O3-C4-F5 -61°; O1-C2-C8-C9 -32°; C12-C13-C14-O15 167°; C13-C14-N16-C17 -179° | 1.21